## Reaction thermochemistry, computed (isolated molecules, 298.15 K, ±0.03 eV)

reaction,ΔH (eV)
CN(C)CC(=O)N=[N+]=[N-] + C#C (acetylene) → CN(C)CC(=O)n1ccnn1,-2.590
CN(C)CC(=O)N=[N+]=[N-] → CN(C)CN=C=O + N#N (nitrogen),-2.528
CN(C)CC(=O)N=[N+]=[N-] + ClCl (chlorine) → CN(CCl)CC(=O)N=[N+]=[N-] + Cl (hydrogen chloride),-1.403
CN(C)CC(=O)N=[N+]=[N-] + ClCl (chlorine) → CN(C)C(Cl)C(=O)N=[N+]=[N-] + Cl (hydrogen chloride),-1.333